**Reaction thermochemistry, computed (gas phase, 298.15 K, ±0.8 kcal/mol)**

reaction	type	heat of reaction (kcal/mol)
CC(C)c1cc(C(N)=O)ccn1 + ClCl (chlorine) → CC(CCl)c1cc(C(N)=O)ccn1 + Cl (hydrogen chloride)	chlorination of a saturated carbon	-29.5
CC(C)c1cc(C(N)=O)ccn1 + O[N+](=O)[O-] (nitric acid) → CC(C)c1cc(C(N)=O)c([N+](=O)[O-])cn1 + O (water)	nitration of the aromatic ring with nitric acid	-23.8
COC(=O)c1ccc(C#N)o1 + O[N+](=O)[O-] (nitric acid) → COC(=O)c1oc(C#N)cc1[N+](=O)[O-] + O (water)	nitration of the aromatic ring with nitric acid	-17.7
COC(=O)c1ccc(C#N)o1 + C (methane) → C#N (hydrogen cyanide) + COC(=O)c1ccc(C)o1	exchange of groups with methane	2.2